A distorted molecule, computed positions (Å) and forces (kcal/mol/Å, ±0.2). Atoms in the order of the SMILES, hydrogens last

C=C(CO/C=C/c1ccc(Cl)cc1)C(N)=O

Energy above the relaxed shape: 88.9 kcal/mol

28
positions, forces
C -0.610 1.424 4.283 2.7 -55.4 -112.0
C -0.513 1.796 2.987 29.8 124.5 70.3
C -0.437 1.024 1.825 -104.0 -133.7 -43.4
O 0.694 1.012 1.067 51.6 34.1 -1.6
C 0.894 0.222 -0.020 -126.0 -35.3 9.5
C -0.168 -0.605 -0.522 50.6 51.5 75.5
C 0.141 -1.468 -1.586 -55.1 -61.3 -46.6
C 1.413 -1.904 -1.935 -76.6 24.0 -32.3
C 1.507 -2.528 -3.143 22.5 -106.3 -67.5
C 0.404 -3.162 -3.807 28.7 16.7 4.5
Cl 0.569 -4.182 -5.300 0.6 26.7 37.9
C -0.894 -2.868 -3.313 31.2 -111.8 -199.5
C -1.023 -2.062 -2.391 -14.3 171.1 234.6
C -0.410 3.338 2.810 -17.3 67.5 -31.1
N -0.138 3.787 1.422 -13.4 -83.1 66.5
O -0.694 4.216 3.656 19.5 -61.8 -36.3
H -0.694 0.381 4.419 -0.4 -20.8 19.8
H -0.617 2.127 4.983 -5.1 59.4 69.5
H -0.575 -0.052 2.305 0.3 31.1 -33.0
H -1.436 1.203 1.156 52.7 -6.6 28.0
H 1.831 0.444 -0.433 22.0 -2.3 -17.3
H -1.118 -0.747 0.094 32.9 11.4 -26.6
H 2.283 -1.513 -1.587 51.0 20.7 38.7
H 2.530 -2.890 -3.455 -27.2 16.9 1.1
H -1.723 -2.973 -4.005 -3.4 -23.9 7.3
H -2.073 -1.780 -2.019 40.2 -3.0 -15.0
H 0.047 4.745 1.360 10.7 29.6 -3.2
H 0.418 3.107 0.897 -4.4 19.9 2.2